# Reaction thermochemistry, computed (gas phase, 298.15 K, ±3 kJ/mol)

| reaction | type | reaction enthalpy (kJ/mol) | ΔG (kJ/mol) |
| --- | --- | --- | --- |
| C=C(C)C(O)(O)CBr + hydrogen chloride, Cl ⇌ C=C(C)C(O)(O)CCl + hydrogen bromide, Br | exchange of bromine for chlorine | 9.5 | 9.3 |
| C=C(C)C(O)(O)CBr + 1,3-butadiene, C=CC=C ⇌ CC1(C(O)(O)CBr)CC=CCC1 | Diels-Alder reaction with 1,3-butadiene | -156.2 | -91.7 |
| C=C(C)CC(O)(O)C(N)=O + hydrogen bromide, Br ⇌ CC(C)(Br)CC(O)(O)C(N)=O | addition of hydrogen bromide to the C=C bond | -64.7 | -17.6 |
| C=C(C)CC(O)(O)C(N)=O ⇌ C=C(C)C=C(O)C(N)=O + water, O | loss of water | 45.4 | -3.6 |
| C=C(C)CC(O)(O)CF ⇌ C=C(C)C=C(O)CF + water, O | loss of water | 61.6 | 12.1 |
| C=C(C)CC(O)(O)CF + hydrogen, [H][H] ⇌ CC(C)CC(O)(O)CF | hydrogenation of the C=C bond | -108.0 | -71.3 |
| C=C(C)CC(O)(O)[Si](C)(C)C + water, O ⇌ CC(C)(O)CC(O)(O)[Si](C)(C)C | addition of water to the C=C bond | -52.4 | -1.1 |
| C=C(C)CC(O)(O)[Si](C)(C)C ⇌ C=C(C)C=C(O)[Si](C)(C)C + water, O | loss of water | 36.6 | -12.4 |
| C=CC(C)(O)O + bromine, BrBr ⇌ CC(O)(O)C(Br)CBr | addition of bromine to the C=C bond | -116.7 | -67.8 |
| C=CC(C)(O)O + hydrogen, [H][H] ⇌ CCC(C)(O)O | hydrogenation of the C=C bond | -132.9 | -96.5 |
| C=CC(O)(O)CCF + chlorine, ClCl ⇌ C=CC(O)(O)C(Cl)CF + hydrogen chloride, Cl | chlorination of a saturated carbon | -113.3 | -110.9 |
| C=CC(O)(O)CCF + bromine, BrBr ⇌ OC(O)(CCF)C(Br)CBr | addition of bromine to the C=C bond | -116.3 | -66.4 |
| C=CC(O)(O)CCl + methane, C ⇌ propene, C=CC + OC(O)CCl | exchange of groups with methane | 26.4 | 16.5 |
| C=CC(O)(O)CCl ⇌ C=CC(O)=CCl + water, O | loss of water | 44.6 | -2.9 |
| CC#CC(O)(O)CC(=O)O + chlorine, ClCl ⇌ O=C(O)CC(O)(O)C#CCCl + hydrogen chloride, Cl | chlorination of a saturated carbon | -94.3 | -89.7 |
| CC#CC(O)(O)CC(=O)O + methanol, CO ⇌ CC#CC(O)(O)CC(=O)OC + water, O | esterification with methanol | -22.4 | -16.8 |